Computed geometry and vibrations (gas phase, Å, at the energy minimum)

Cc1ccc([C@H](CCN)N=O)cc1, C10H14N2O:

Frequencies (harmonic, cm-1): 18, 32, 43, 58, 89, 119, 171, 176, 232, 283, 310, 343, 366, 410, 416, 470, 502, 540, 602, 649, 732, 763, 810, 824, 849, 855, 905, 912, 960, 981, 986, 1009, 1022, 1041, 1065, 1086, 1106, 1130, 1158, 1203, 1223, 1243, 1256, 1293, 1319, 1328, 1342, 1382, 1386, 1418, 1430, 1447, 1486, 1497, 1502, 1519, 1554, 1587, 1624, 1660, 1665, 2998, 3031, 3039, 3076, 3086, 3099, 3106, 3128, 3171, 3171, 3189, 3192, 3503, 3591
Zero-point energy: 142.6 kcal/mol
Entropy at 298.15 K (vibrations below 60 cm^-1 counted as 60): 489.0 J/(mol K)
Rotational constants (GHz): 1.209, 0.493, 0.412

27
Cc1ccc([C@H](CCN)N=O)cc1 C10H14N2O
C 1.69 -2.01 -0.36
C -1.46 -0.16 0.45
C -2.26 0.61 -0.39
N 0.05 -0.86 2.86
H -3.38 1.96 -2.42
C 1.01 -2.05 1.00
C -2.62 2.57 -1.93
N 2.97 -1.31 -0.28
H 1.78 -3.04 -0.74
C 0.39 1.30 0.03
C 0.75 -0.65 1.56
H -1.89 -1.02 0.95
H 3.64 -1.86 0.26
H 0.01 2.92 -1.32
H 3.37 -1.20 -1.20
C -1.74 1.73 -1.04
C -0.41 2.06 -0.82
C -0.13 0.18 0.67
H 0.07 -2.59 0.92
O 0.76 -0.66 3.82
H 1.06 -1.46 -1.06
H 1.70 -0.14 1.75
H -3.29 0.33 -0.54
H 1.43 1.57 0.18
H -2.03 3.07 -2.70
H -3.13 3.34 -1.35
H 1.64 -2.60 1.71

Cc1ccc([C@H](C[N+](=O)[O-])N=O)cc1, C9H10N2O3:

Frequencies (harmonic, cm-1): 20, 36, 44, 58, 68, 93, 154, 207, 221, 270, 335, 361, 375, 413, 469, 528, 545, 585, 643, 679, 720, 733, 796, 810, 841, 854, 871, 942, 966, 987, 1001, 1012, 1041, 1066, 1125, 1140, 1192, 1207, 1233, 1244, 1265, 1316, 1328, 1349, 1386, 1411, 1419, 1446, 1458, 1497, 1501, 1556, 1592, 1620, 1625, 1665, 3042, 3104, 3105, 3110, 3133, 3170, 3174, 3177, 3187, 3190
Zero-point energy: 115.4 kcal/mol
Entropy at 298.15 K (vibrations below 60 cm^-1 counted as 60): 491.5 J/(mol K)
Rotational constants (GHz): 1.833, 0.324, 0.316

24
Cc1ccc([C@H](C[N+](=O)[O-])N=O)cc1 C9H10N2O3
H -1.30 0.64 4.33
C 0.44 -1.17 0.85
H 0.45 0.54 4.51
C -0.24 0.49 2.47
H 1.80 0.14 -2.06
N -1.45 -1.02 -2.10
O 0.85 -1.66 -4.06
C -0.03 -0.88 -1.62
H 0.91 -2.11 0.62
C -0.78 1.25 1.43
H 0.80 -1.32 2.95
N 0.98 -0.47 -3.87
O -1.74 -0.26 -2.99
C -0.72 0.81 0.12
C 0.37 -0.72 2.16
H -0.30 2.04 3.96
C -0.35 0.96 3.90
C -0.10 -0.41 -0.19
C 0.80 0.05 -2.47
H 0.36 1.03 -2.57
O 1.30 0.36 -4.71
H 0.37 -1.90 -1.65
H -1.27 2.19 1.65
H -1.16 1.41 -0.67